Electron affinities of radicals (calculated, isolated molecules, 298.15 K, ±0.5 kcal/mol)

radical	anion	electron affinity (kcal/mol)
COC(=O)[CH]CCCS	COC(=O)[CH-]CCCS	42.0
COC(=O)CCCC[S]	COC(=O)CCCC[S-]	49.7
[C]#CCF	[C-]#CCF	76.0
CCCC[CH]C(C)=O	CCCC[CH-]C(C)=O	39.9
[CH2]C(=O)CCCCC	[CH2-]C(=O)CCCCC	43.3
[C]#CCN=CCCC	[C-]#CCN=CCCC	74.6
[NH]CCC(=O)CBr	[NH-]CCC(=O)CBr	34.9
NC[CH]C(=O)CBr	NC[CH-]C(=O)CBr	54.3
NCCC(=O)[CH]Br	NCCC(=O)[CH-]Br	52.9